## Bonds broken and formed (computed, gas phase, 298.15 K, bond dissociation enthalpies in kJ/mol, from a machine-learned potential, ±2 kJ/mol)

C1CC2ONCC2N1 + hydrogen chloride, Cl → ClC1CC2ONCC2N1 + hydrogen, [H][H]
Broken: C-H in C1CC2ONCC2N1 382, Cl-H in hydrogen chloride, Cl 431
Formed: C-Cl in ClC1CC2ONCC2N1 339, H-H in hydrogen, [H][H] 435
ΔH = 813 - 774 = 39 kJ/mol

CC(=O)C(C)CC#N + ammonia, N → methylamine, CN + CC(=O)CCC#N
Broken: C-C in CC(=O)C(C)CC#N 348, N-H in ammonia, N 449
Formed: C-N in methylamine, CN 352, C-H in CC(=O)CCC#N 394
ΔH = 797 - 746 = 51 kJ/mol